# Computed conformers (gas phase, atoms numbered as in the SMILES, hydrogens last, machine-learned potential, ±0.4 kJ/mol)

## CS[C@@H]1CC[C@H](S(=O)(=O)c2ncon2)O1

conformer,shape,energy above the lowest (kJ/mol)
1,C1-S2-C3-C4 58°; C5-C6-S7-O8 -53°; C6-S7-C10-N11 -59°,0.0
2,C1-S2-C3-C4 177°; C5-C6-S7-O8 52°; C6-S7-C10-N11 80°,1.0
3,C1-S2-C3-C4 54°; C5-C6-S7-O8 -51°; C6-S7-C10-N11 101°,2.7
4,C1-S2-C3-C4 165°; C5-C6-S7-O8 -61°; C6-S7-C10-N11 -58°,4.5
5,C1-S2-C3-C4 178°; C5-C6-S7-O8 36°; C6-S7-C10-N11 77°,8.3

## C=CO[C@@H](/C=C\Cl)c1ccc([N+](=O)[O-])cc1

conformer,shape,energy above the lowest (kJ/mol)
1,C1-C2-O3-C4 -1°; C2-O3-C4-C5 76°; O3-C4-C5-C6 -136°; O3-C4-C8-C9 169°; C10-C11-N12-O13 0°,0.0
2,C1-C2-O3-C4 4°; C2-O3-C4-C5 166°; O3-C4-C5-C6 -138°; O3-C4-C8-C9 -28°; C10-C11-N12-O13 178°,0.7
3,C1-C2-O3-C4 -174°; C2-O3-C4-C5 69°; O3-C4-C5-C6 -127°; O3-C4-C8-C9 -20°; C10-C11-N12-O13 -2°,7.0
4,C1-C2-O3-C4 170°; C2-O3-C4-C5 169°; O3-C4-C5-C6 -141°; O3-C4-C8-C9 -29°; C10-C11-N12-O13 179°,7.0

## COP(=O)(OC)c1ccc(C#N)o1

conformer,shape,energy above the lowest (kJ/mol)
1,C1-O2-P3-O4 -40°; O2-P3-O5-C6 69°; O2-P3-C7-C8 -128°,0.0
2,C1-O2-P3-O4 46°; O2-P3-O5-C6 -174°; O2-P3-C7-C8 127°,0.5
3,C1-O2-P3-O4 -34°; O2-P3-O5-C6 81°; O2-P3-C7-C8 120°,5.9